# Heats of reaction, calculated (gas phase, 298.15 K, ±3 kJ/mol)

{"reaction": "NC(=O)c1c[nH]c(C2CC2)n1 + C ⇌ Cc1c[nH]c(C2CC2)n1 + NC=O", "heat_of_reaction_kj_per_mol": 51, "gibbs_energy_of_reaction_kj_per_mol": 40, "log10_k": -7.0}
{"reaction": "NC(=O)c1c[nH]c(C2CC2)n1 + [H][H] ⇌ CC(C)c1nc(C(N)=O)c[nH]1", "heat_of_reaction_kj_per_mol": -152, "gibbs_energy_of_reaction_kj_per_mol": -119, "log10_k": 20.9}
{"reaction": "NC(=O)c1c[nH]c(C2CC2)n1 + [H][H] ⇌ CCCc1nc(C(N)=O)c[nH]1", "heat_of_reaction_kj_per_mol": -148, "gibbs_energy_of_reaction_kj_per_mol": -115, "log10_k": 20.2}
{"reaction": "NC(=O)c1c[nH]c(C2CC2)n1 + ClCl ⇌ NC(=O)c1c[nH]c(C2(Cl)CC2)n1 + Cl", "heat_of_reaction_kj_per_mol": -121, "gibbs_energy_of_reaction_kj_per_mol": -117, "log10_k": 20.4}